**Molecules heated until they break, 1.5 ps at each temperature, calculated**

| SMILES | first breaks at (K) | bonds broken | pieces |
| --- | --- | --- | --- |
| FC(F)(F)C(F)(F)C#CC12CC(C#CC(F)(F)C(F)(F)F)(C1)C2 | 4000 | 3 C–C and C–H | C7H4F5, C6HF5 and H |
| CC(C)/C=C/P[SiH]1O[SiH2]O[Si](P/C=C/C(C)C)(P/C=C/C(C)C)O1 | 3200 | C–C and 2 P–Si | C5H13O3PSi3, C5H10P, C4H7P and CH3 |
| FC(F)(F)C(F)(F)NNC=CC1COCCOCCO1 | 4000 | C–C, C–F, 2 C–H, 4 C–O, N–H and N–N | C2HF4N, 2 C2H4, C2H2O2, C2H2N, HF (hydrogen fluoride) and HO |
| c1ccc(N(c2ccccc2)c2ccccc2)cc1 | none up to 4000 | none | C18H15N |
| O=[N+]([O-])C#CNNC12CC(NNC#C[N+](=O)[O-])(C1)C2 | 3200 | 2 C–C, C≡C, N–N and 2 N–O | C7H9N4O, CHNO, CNO and O |
| CC(C)(C(N)=O)C(F)(F)[SiH2][SiH2]Cl | 4000 | C–C, C–H, C–Si and 2 Si–H | C4H4F2NO, Si2H4Cl, CH3 and H |
| SNNBPP1(PBNNS)=NP(PBNNS)(PBNNS)=NP(PBNNS)(PBNNS)=N1 | 2500 | B–P and 2 P–P | B3P7H16N9S3, B2PH9N4S2 and BPH5N2S |
| CC(F)(F)SSNNC12CC(NNSSC(C)(F)F)(C1)C2 | 1800 | N–S | C7H13F2N4S2 and C2H3F2S2 |
| O=C(CP)C1CC(C(=O)CP)CC(C(=O)CP)C1 | 4000 | 6 C–C, C–H and C–P | C5H8OP, C3H4, CH4P, C2H2O, H2P and 2 other small pieces |
| COc1ccc(-c2cc3ccc4cccc5ccc(c2-c2ccc(OC)cc2)c3c45)cc1 | 3200 | C–O | C29H19O2 and CH3 |
| [SiH3]N[PH]1=N[PH](N[SiH3])=N[PH](N[SiH3])=N1 | 4000 | N–H and 2 Si–H | P3Si3H13N6 and H2 (hydrogen) |
| c1ccc([SiH2]c2ccccc2)cc1 | none up to 4000 | none | C12H12Si |